Reaction enthalpies from bond strengths, calculated (isolated molecules, 298.15 K, bond dissociation enthalpies in kcal/mol, ±0.5 kcal/mol):

CS(=O)(=O)CCBr + Br → BrBr + CCS(C)(=O)=O; broken Br-C in CS(=O)(=O)CCBr 68.4, Br-H in Br 87.2; formed Br-Br in BrBr 46.0, C-H in CCS(C)(=O)=O 101.0; ΔH 155.6 - 147.0 = 8.6 kcal/mol